**Calculated bond strengths (isolated molecules, 298.15 K, ±2 kJ/mol)**

**CC1CCC(C=NO)C1**

bond: radicals formed | bond dissociation enthalpy (kJ/mol)
- C-C: [CH3] + ON=CC1C[CH]CC1 | 365.0
- C-C: CC1C[CH]CC1 + [CH]=NO | 393.0
- N-O: CC1CCC(C=[N])C1 + [OH] | 258.7
- C-H: [CH2]C1CCC(C=NO)C1 + [H] | 425.3
- C-H: C[C]1CCC(C=NO)C1 + [H] | 396.5
- C-H: CC1[CH]CC(C=NO)C1 + [H] | 408.7
- C-H: CC1C[CH]C(C=NO)C1 + [H] | 407.0
- C-H: CC1CC[C](C=NO)C1 + [H] | 348.3
- C-H: CC1CCC([C]=NO)C1 + [H] | 436.5
- O-H: CC1CCC(C=N[O])C1 + [H] | 352.0
- C-H: CC1[CH]C(C=NO)CC1 + [H] | 406.0

**C=C=CC(F)(F)F**

- C-C: [CH]=C=C + F[C](F)F | 359.3
- C-F: C=C=C[C](F)F + [F] | 526.7
- C-H: [CH]=C=CC(F)(F)F + [H] | 379.0
- C-H: C=C=[C]C(F)(F)F + [H] | 394.2

**C#Cc1cnc(F)nc1**

- C-C: [C]#C + Fc1nc[c]cn1 | 593.8
- C-F: C#Cc1cn[c]nc1 + [F] | 542.3
- C-H: [C]#Cc1cnc(F)nc1 + [H] | 554.4
- C-H: C#Cc1[c]nc(F)nc1 + [H] | 456.4

**CC(=O)CC(=O)CCl**

- C-C: [CH3] + O=[C]CC(=O)CCl | 359.4
- C-C: C[C]=O + [CH2]C(=O)CCl | 322.5
- C-C: [CH2]C(C)=O + O=[C]CCl | 327.1
- C-C: CC(=O)C[C]=O + [CH2]Cl | 339.8
- C-Cl: [CH2]C(=O)CC(C)=O + [Cl] | 320.4
- C-H: [CH2]C(=O)CC(=O)CCl + [H] | 407.8
- C-H: CC(=O)[CH]C(=O)CCl + [H] | 388.5
- C-H: CC(=O)CC(=O)[CH]Cl + [H] | 379.0